**Bond strengths (computed, isolated molecules, 298.15 K, ±0.5 kcal/mol)**

CC(=O)Nc1cc(-c2ccccc2)[nH]n1:

bond: radicals formed | bond dissociation enthalpy (kcal/mol)
C-N: C[C]=O (acetyl radical) + [NH]c1cc(-c2ccccc2)[nH]n1 | 84.6
C-C: [CH3] (methyl radical) + O=[C]Nc1cc(-c2ccccc2)[nH]n1 | 88.8
N-H: CC(=O)NC1=N[N]C(c2ccccc2)=C1 + [H] (hydrogen atom) | 93.6
C-H: [CH2]C(=O)Nc1cc(-c2ccccc2)[nH]n1 + [H] (hydrogen atom) | 97.9
N-H: CC(=O)[N]c1cc(-c2ccccc2)[nH]n1 + [H] (hydrogen atom) | 98.8
C-H: CC(=O)Nc1cc(-c2[c]cccc2)[nH]n1 + [H] (hydrogen atom) | 111.7
C-H: CC(=O)Nc1cc(-c2c[c]ccc2)[nH]n1 + [H] (hydrogen atom) | 112.8
C-H: CC(=O)Nc1cc(-c2cc[c]cc2)[nH]n1 + [H] (hydrogen atom) | 113.1
C-N: CC([NH])=O + [c]1cc(-c2ccccc2)[nH]n1 | 116.9
C-H: CC(=O)Nc1[c]c(-c2ccccc2)[nH]n1 + [H] (hydrogen atom) | 121.6
C-C: CC(=O)Nc1c[c][nH]n1 + [c]1ccccc1 (phenyl radical) | 126.0

CC(=O)Nc1cc(C#N)n[nH]1:

C-N: C[C]=O (acetyl radical) + N#Cc1cc([NH])[nH]n1 | 82.2
C-C: [CH3] (methyl radical) + N#Cc1cc(N[C]=O)[nH]n1 | 92.1
N-H: CC(=O)[N]c1cc(C#N)n[nH]1 + [H] (hydrogen atom) | 93.5
C-H: [CH2]C(=O)Nc1cc(C#N)n[nH]1 + [H] (hydrogen atom) | 98.0
N-H: CC(=O)NC1=CC(C#N)=N[N]1 + [H] (hydrogen atom) | 98.4
C-N: CC([NH])=O + N#Cc1c[c][nH]n1 | 119.4
C-H: CC(=O)Nc1[c]c(C#N)n[nH]1 + [H] (hydrogen atom) | 122.2
C-C: CC(=O)Nc1c[c]n[nH]1 + [C]#N | 137.0

CC(=O)Nc1cc(C(=O)O)n[nH]1:

C-N: C[C]=O (acetyl radical) + [NH]c1cc(C(=O)O)n[nH]1 | 82.7
C-C: [CH3] (methyl radical) + O=[C]Nc1cc(C(=O)O)n[nH]1 | 92.2
N-H: CC(=O)[N]c1cc(C(=O)O)n[nH]1 + [H] (hydrogen atom) | 94.2
C-H: [CH2]C(=O)Nc1cc(C(=O)O)n[nH]1 + [H] (hydrogen atom) | 98.0
N-H: CC(=O)NC1=CC(C(=O)O)=N[N]1 + [H] (hydrogen atom) | 101.5
C-O: CC(=O)Nc1cc([C]=O)n[nH]1 + [OH] (hydroxyl radical) | 110.1
O-H: CC(=O)Nc1cc(C([O])=O)n[nH]1 + [H] (hydrogen atom) | 111.1
C-C: CC(=O)Nc1c[c]n[nH]1 + O=[C]O | 111.5
C-N: CC([NH])=O + O=C(O)c1c[c][nH]n1 | 120.0
C-H: CC(=O)Nc1[c]c(C(=O)O)n[nH]1 + [H] (hydrogen atom) | 122.8

CC(=O)Nc1cc(C(N)=O)[nH]n1:

C-N: C[C]=O (acetyl radical) + [NH]c1cc(C(N)=O)[nH]n1 | 85.4
C-C: [CH3] (methyl radical) + NC(=O)c1cc(N[C]=O)n[nH]1 | 89.5
C-H: [CH2]C(=O)Nc1cc(C(N)=O)[nH]n1 + [H] (hydrogen atom) | 98.0
N-H: CC(=O)NC1=N[N]C(C(N)=O)=C1 + [H] (hydrogen atom) | 98.3
N-H: CC(=O)[N]c1cc(C(N)=O)[nH]n1 + [H] (hydrogen atom) | 99.7
C-N: CC(=O)Nc1cc([C]=O)[nH]n1 + [NH2] (amino radical) | 102.0
C-C: CC(=O)Nc1c[c][nH]n1 + N[C]=O | 110.5
N-H: CC(=O)Nc1cc(C([NH])=O)[nH]n1 + [H] (hydrogen atom) | 113.3
C-N: CC([NH])=O + NC(=O)c1c[c]n[nH]1 | 117.8
C-H: CC(=O)Nc1[c]c(C(N)=O)[nH]n1 + [H] (hydrogen atom) | 121.1

CC(=O)Nc1cc(C(N)=O)n[nH]1:

C-N: C[C]=O (acetyl radical) + [NH]c1cc(C(N)=O)n[nH]1 | 81.6
C-C: [CH3] (methyl radical) + NC(=O)c1cc(N[C]=O)[nH]n1 | 91.6
N-H: CC(=O)[N]c1cc(C(N)=O)n[nH]1 + [H] (hydrogen atom) | 92.8
C-H: [CH2]C(=O)Nc1cc(C(N)=O)n[nH]1 + [H] (hydrogen atom) | 97.9
N-H: CC(=O)NC1=CC(C(N)=O)=N[N]1 + [H] (hydrogen atom) | 98.8
C-N: CC(=O)Nc1cc([C]=O)n[nH]1 + [NH2] (amino radical) | 102.6
C-C: CC(=O)Nc1c[c]n[nH]1 + N[C]=O | 109.2
N-H: CC(=O)Nc1cc(C([NH])=O)n[nH]1 + [H] (hydrogen atom) | 115.2
C-N: CC([NH])=O + NC(=O)c1c[c][nH]n1 | 119.5
C-H: CC(=O)Nc1[c]c(C(N)=O)n[nH]1 + [H] (hydrogen atom) | 122.6

CC(=O)Nc1cc(C2CC2)n[nH]1:

C-N: C[C]=O (acetyl radical) + [NH]c1cc(C2CC2)n[nH]1 | 79.3
N-H: CC(=O)[N]c1cc(C2CC2)n[nH]1 + [H] (hydrogen atom) | 89.6
C-C: [CH3] (methyl radical) + O=[C]Nc1cc(C2CC2)n[nH]1 | 90.8
N-H: CC(=O)NC1=CC(C2CC2)=N[N]1 + [H] (hydrogen atom) | 94.9
C-H: [CH2]C(=O)Nc1cc(C2CC2)n[nH]1 + [H] (hydrogen atom) | 97.7
C-H: CC(=O)Nc1cc([C]2CC2)n[nH]1 + [H] (hydrogen atom) | 101.2
C-H: CC(=O)Nc1cc(C2[CH]C2)n[nH]1 + [H] (hydrogen atom) | 108.7
C-N: CC([NH])=O + [c]1cc(C2CC2)n[nH]1 | 118.1
C-C: CC(=O)Nc1c[c]n[nH]1 + [CH]1CC1 | 118.5
C-H: CC(=O)Nc1[c]c(C2CC2)n[nH]1 + [H] (hydrogen atom) | 120.5

CC(=O)Nc1cc(CO)n[nH]1:

C-N: C[C]=O (acetyl radical) + [NH]c1cc(CO)n[nH]1 | 80.9
C-H: CC(=O)Nc1cc([CH]O)n[nH]1 + [H] (hydrogen atom) | 83.4
C-O: [CH2]c1cc(NC(C)=O)[nH]n1 + [OH] (hydroxyl radical) | 84.0
C-C: [CH3] (methyl radical) + O=[C]Nc1cc(CO)n[nH]1 | 91.3
N-H: CC(=O)[N]c1cc(CO)n[nH]1 + [H] (hydrogen atom) | 91.6
N-H: CC(=O)NC1=CC(CO)=N[N]1 + [H] (hydrogen atom) | 97.1
C-H: [CH2]C(=O)Nc1cc(CO)n[nH]1 + [H] (hydrogen atom) | 97.9
C-C: CC(=O)Nc1c[c]n[nH]1 + [CH2]O | 105.5
O-H: CC(=O)Nc1cc(C[O])n[nH]1 + [H] (hydrogen atom) | 105.7
C-N: CC([NH])=O + OCc1c[c][nH]n1 | 118.5
C-H: CC(=O)Nc1[c]c(CO)n[nH]1 + [H] (hydrogen atom) | 120.9

CC(=O)Nc1cc(Cc2ccccc2)n[nH]1:

C-N: C[C]=O (acetyl radical) + [NH]c1cc(Cc2ccccc2)n[nH]1 | 80.3
C-H: CC(=O)Nc1cc([CH]c2ccccc2)n[nH]1 + [H] (hydrogen atom) | 82.1
N-H: CC(=O)[N]c1cc(Cc2ccccc2)n[nH]1 + [H] (hydrogen atom) | 90.9
C-C: [CH3] (methyl radical) + O=[C]Nc1cc(Cc2ccccc2)n[nH]1 | 90.9
C-C: [CH2]c1cc(NC(C)=O)[nH]n1 + [c]1ccccc1 (phenyl radical) | 93.1
N-H: CC(=O)NC1=CC(Cc2ccccc2)=N[N]1 + [H] (hydrogen atom) | 96.7
C-C: CC(=O)Nc1c[c]n[nH]1 + [CH2]c1ccccc1 (benzyl radical) | 97.0
C-H: [CH2]C(=O)Nc1cc(Cc2ccccc2)n[nH]1 + [H] (hydrogen atom) | 97.8
C-H: CC(=O)Nc1cc(Cc2c[c]ccc2)n[nH]1 + [H] (hydrogen atom) | 112.4
C-H: CC(=O)Nc1cc(Cc2[c]cccc2)n[nH]1 + [H] (hydrogen atom) | 112.5
C-H: CC(=O)Nc1cc(Cc2cc[c]cc2)n[nH]1 + [H] (hydrogen atom) | 112.8
C-N: CC([NH])=O + [c]1cc(Cc2ccccc2)n[nH]1 | 118.2
C-H: CC(=O)Nc1[c]c(Cc2ccccc2)n[nH]1 + [H] (hydrogen atom) | 120.8